Calculated proton affinities (isolated molecules, 298.15 K, ±0.02 eV)

CC(CCC=O)C1CC1:

ion formed: atom | proton affinity (eV)
- CC(CCC=[OH+])C1CC1: O | 8.342

CC(CCCN)C(=O)O:

- CC(CCC[NH3+])C(=O)O: N | 10.086

CC(CCCN)C(C)(C)C:

- CC(CCC[NH3+])C(C)(C)C: N | 9.696